Reaction thermochemistry, calculated (isolated molecules, 298.15 K, ±0.4 to 0.8 kcal/mol):

| reaction | type | ΔH (kcal/mol) |
| --- | --- | --- |
| OC=CF + Cl → OC(Cl)CF | reverse of the loss of hydrogen chloride | -15.1 |
| FC=CCl + O → OC(Cl)CF | reverse of the loss of water | -15.0 |
| CC(C)COC(=O)CN + CC=O → CC(C)COC(=O)C(N)C=O + C | reverse of the exchange of groups with methane | -3.0 |
| COC(O)C(N)C(=O)OCC(C)C → CC(C)COC(=O)C(N)C=O + CO | reverse of the addition of methanol to the carbonyl group | 15.7 |
| C#Cc1cc(C(C)C)cc([N+](=O)[O-])c1 + O → C#Cc1cccc(C(C)C)c1 + O[N+](=O)[O-] | reverse of the nitration of the aromatic ring with nitric acid | 30.2 |
| C#Cc1cccc(C(C)(C)Cl)c1 + Cl → C#Cc1cccc(C(C)C)c1 + ClCl | reverse of the chlorination of a saturated carbon | 30.9 |